Computed bonds broken and formed (gas phase, 298.15 K, bond dissociation enthalpies in kJ/mol, ±2 kJ/mol)

NC1CC(C(F)(F)F)CO1 + [H][H] → FC(F)F + NC1CCCO1
Broken: C-C in NC1CC(C(F)(F)F)CO1 413.7, H-H in [H][H] 435.4
Formed: C-H in FC(F)F 446.1, C-H in NC1CCCO1 409.4
ΔH = 849.1 - 855.5 = -6.4 kJ/mol